Computed proton affinities of COP(=O)(O)OCS (gas phase, 298.15 K, ±0.02 eV)

ion formed: atom; proton affinity (eV)
COP(O)(=[OH+])OCS: O; 9.061
C[OH+]P(=O)(O)OCS: O; 7.988
COP(=O)([OH2+])OCS: O; 7.800
COP(=O)(O)[OH+]CS: O; 7.772